**Acidities of COC(=O)COCC(F)(F)F, computed (gas phase, 298.15 K, ±0.5 kcal/mol)**

ion formed,atom,deprotonation enthalpy (kcal/mol)
COC(=O)[CH-]OCC(F)(F)F,C,362.5